# Computed isomers (isolated molecules, 298.15 K, from a machine-learned potential, ±0.6 kcal/mol)

## C8H8ClN

isomer: relative enthalpy (kcal/mol)
Clc1cncc(C2CC2)c1: 16.0
C=NCc1ccc(Cl)cc1: 10.0
Cl/C=C\Cc1ccncc1: 9.3
C=CCc1ncccc1Cl: 8.8
ClC/C=C/c1ccncc1: 7.2
C/N=C/c1ccc(Cl)cc1: 2.6
Nc1ccc(/C=C/Cl)cc1: 0.6
N/C=C\c1ccc(Cl)cc1: 0.0

## C13H28N2OSSi

C[Si](C)(C)[C@]12CCCC[C@@]1(NCCN)OCSC2: 8.9
CC(C)[C@]12C[C@H](O)N[C@H]1S[C@H]([Si](C)(C)C(C)C)N2: 0.0

## C11H8FNO2

N#Cc1ccc(COC(=O)/C=C/F)cc1: 9.9
N#Cc1ccc([C@H]2COC(=O)[C@@H]2F)cc1: 0.0

## C6H10O4S

CS(=O)(=O)C[C@H](C=O)[C@@H]1CO1: 68.5
C[S@](=O)C[C@@H](C(=O)O)[C@@H]1CO1: 56.9
C=CS(=O)(=O)CCC(=O)OC: 45.9
C=CS(=O)(=O)CCCC(=O)O: 35.0
CC(=O)[C@H](C[S@@](C)=O)C(=O)O: 28.6
CSC[C@H](OC(C)=O)C(=O)O: 9.3
CS[C@H](COC(C)=O)C(=O)O: 8.8
CSC[C@H](CC(=O)O)C(=O)O: 0.0